**Enthalpies of homolysis, computed (isolated molecules, 298.15 K, some bonds left out, from a machine-learned potential, ±0.5 kcal/mol)**

**CN(C)c1ncncn1**

bond  radicals formed          enthalpy of homolysis (kcal/mol)
C-N   [CH3] + C[N]c1ncncn1     88.4
C-H   [CH2]N(C)c1ncncn1 + [H]  92.1
C-N   C[N]C + [c]1ncncn1       106.6
C-H   CN(C)c1n[c]ncn1 + [H]    107.0

**CN(C)c1ncns1**

bond  radicals formed         enthalpy of homolysis (kcal/mol)
C-H   [CH2]N(C)c1ncns1 + [H]  92.0
C-N   C[N]C + [c]1ncns1       103.5
C-H   CN(C)c1n[c]ns1 + [H]    112.1

**CN(C)c1ncsn1**

bond  radicals formed         enthalpy of homolysis (kcal/mol)
C-N   [CH3] + C[N]c1ncsn1     78.5
C-H   [CH2]N(C)c1ncsn1 + [H]  92.2
C-N   C[N]C + [c]1ncsn1       104.3
C-H   CN(C)c1n[c]sn1 + [H]    112.2

**CN(C)c1nnc(N)s1**

bond  radicals formed           enthalpy of homolysis (kcal/mol)
C-N   [CH3] + C[N]c1nnc(N)s1    67.9
N-H   CN(C)c1nnc([NH])s1 + [H]  83.6
C-N   C[N]C + Nc1nn[c]s1        99.5
C-N   CN(C)c1nn[c]s1 + [NH2]    105.5

**CN(C)c1nnc(NCCC2(C)CCOC2)o1**

bond  radicals formed                         enthalpy of homolysis (kcal/mol)
C-N   [CH3] + C[N]c1nnc(NCCC2(C)CCOC2)o1      65.6
C-N   CN(C)c1nnc([NH])o1 + [CH2]CC1(C)CCOC1   68.7
N-H   CN(C)c1nnc([N]CCC2(C)CCOC2)o1 + [H]     84.3
C-C   [CH2]Nc1nnc(N(C)C)o1 + [CH2]C1(C)CCOC1  85.6
C-C   CN(C)c1nnc(NCC[C]2CCOC2)o1 + [CH3]      87.9
C-C   [CH2]CNc1nnc(N(C)C)o1 + C[C]1CCOC1      88.8
C-H   [CH2]N(C)c1nnc(NCCC2(C)CCOC2)o1 + [H]   92.7
C-H   CN(C)c1nnc(NCCC2(C)C[CH]OC2)o1 + [H]    93.6
C-H   CN(C)c1nnc(NCCC2(C)[CH]OCC2)o1 + [H]    95.4
C-H   CN(C)c1nnc(N[CH]CC2(C)CCOC2)o1 + [H]    95.5
C-H   CN(C)c1nnc(NCCC2(C)[CH]COC2)o1 + [H]    97.7
C-H   CN(C)c1nnc(NC[CH]C2(C)CCOC2)o1 + [H]    99.2
C-H   [CH2]C1(CCNc2nnc(N(C)C)o2)CCOC1 + [H]   101.7
C-N   C[N]C + CC1(CCNc2nn[c]o2)CCOC1          107.7
C-N   CN(C)c1nn[c]o1 + CC1(CC[NH])CCOC1       115.0

**CN(C)c1nnc[nH]1**

bond  radicals formed            enthalpy of homolysis (kcal/mol)
C-N   [CH3] + C[N]c1nnc[nH]1     68.7
N-H   CN(C)C1=NN=C[N]1 + [H]     80.1
C-H   [CH2]N(C)c1nnc[nH]1 + [H]  94.0
C-N   C[N]C + [c]1nnc[nH]1       104.1
C-H   CN(C)c1nn[c][nH]1 + [H]    117.6